Calculated positions (Å) and forces (kJ/mol/Å, ±0.9), a distorted molecule. Atoms in the order of the SMILES, hydrogens last

N[C@H](O)/C=C/C(F)(F)F

Energy above the relaxed shape: 741.6 kJ/mol

atom x y z Fx Fy Fz
N1 0.815 -1.965 -0.903 971.6 696.1 -2153.5
C2 1.022 -0.677 -0.966 -324.8 890.4 355.6
O3 1.946 -0.147 0.157 -285.9 -35.8 -98.4
C4 -0.356 -0.074 -0.446 152.8 386.6 475.0
C5 -0.528 0.742 0.860 1072.2 -456.7 -583.0
C6 -1.733 1.174 1.119 -415.8 279.6 728.2
F7 -1.713 2.793 1.553 -55.7 -405.0 -186.1
F8 -2.167 0.632 2.430 45.7 143.6 -214.5
F9 -2.541 0.690 0.294 -381.2 129.5 -156.0
H10 0.565 -2.357 -0.272 -624.5 -1033.7 1692.9
H11 1.615 -2.238 -1.547 -163.7 -187.3 172.0
H12 1.200 0.090 -1.943 7.1 -311.6 195.0
H13 2.754 -0.291 -0.232 317.4 -29.5 -80.3
H14 -1.178 -0.056 -1.100 -76.9 -52.7 -73.8
H15 0.474 0.905 1.420 -238.4 -13.5 -73.2